One bond to hydrogen stretched or pressed, computed positions (Å) and forces (kcal/mol/Å, ±0.2). Atoms in the order of the SMILES, hydrogens last

molecule,bond,relaxed length (Å),length (Å),"force on H, away from its neighbour (kcal/mol/Å)",energy above the relaxed shape (kcal/mol)
CC(C)(C)[C@H]1C=C[C@@H](CC#N)C=C1,C6–H24,1.082,1.298,-95.2,12.6
CC#CNC(=S)NF,N4–H12,1.008,1.311,-127.8,26.5

# CC(C)(C)[C@H]1C=C[C@@H](CC#N)C=C1

atom,x (Å),y (Å),z (Å),Fx (kcal/mol/Å),Fy (kcal/mol/Å),Fz (kcal/mol/Å)
C1,-1.763,-1.437,-1.809,-0.2,-0.5,-0.3
C2,-1.050,-1.274,-0.467,0.0,0.1,0.3
C3,0.418,-1.659,-0.621,0.2,0.6,-0.1
C4,-1.716,-2.208,0.544,-0.5,-0.8,-0.2
C5,-1.191,0.204,0.021,-3.2,-3.6,3.7
C6,-0.588,0.419,1.379,-33.3,-41.2,64.1
C7,0.434,1.239,1.626,-2.6,-3.5,6.6
C8,1.108,2.062,0.572,-0.5,0.1,-1.9
C9,2.569,1.608,0.357,-0.2,0.4,-0.3
C10,3.363,1.731,1.579,0.1,-0.1,0.0
N11,3.960,1.844,2.562,0.1,0.0,0.2
C12,0.372,2.012,-0.733,0.0,-0.2,-0.1
C13,-0.648,1.189,-0.973,1.5,1.0,1.1
H14,-1.770,-2.488,-2.100,0.1,0.3,0.1
H15,-2.799,-1.101,-1.746,0.0,0.1,0.1
H16,-1.268,-0.879,-2.603,0.1,0.1,-0.1
H17,0.947,-1.580,0.329,-0.1,0.0,0.0
H18,0.917,-1.016,-1.348,-0.1,-0.3,0.1
H19,0.499,-2.689,-0.969,0.1,-0.3,-0.1
H20,-2.753,-1.916,0.722,0.3,-0.1,0.0
H21,-1.716,-3.229,0.162,-0.1,0.1,-0.3
H22,-1.193,-2.213,1.499,0.0,-0.3,-0.5
H23,-2.272,0.373,0.103,0.3,0.0,-0.2
H24,-1.111,-0.237,2.370,38.4,48.8,-72.1
H25,0.816,1.333,2.636,0.0,0.2,-0.8
H26,1.151,3.102,0.913,0.0,-0.2,0.3
H27,2.583,0.569,0.030,0.1,-0.2,0.0
H28,3.039,2.212,-0.421,-0.1,-0.3,0.1
H29,0.704,2.694,-1.509,-0.1,0.0,0.1
H30,-1.131,1.230,-1.941,-0.3,-0.2,-0.1

# CC#CNC(=S)NF

atom,x (Å),y (Å),z (Å),Fx (kcal/mol/Å),Fy (kcal/mol/Å),Fz (kcal/mol/Å)
C1,-2.956,0.242,-0.831,0.0,0.3,-0.6
C2,-1.624,0.136,-0.248,-1.2,0.1,0.3
C3,-0.517,0.040,0.213,5.5,0.1,5.1
N4,0.724,-0.066,0.742,10.7,17.5,108.0
C5,1.821,-0.323,-0.004,-4.1,2.8,12.5
S6,1.897,-0.565,-1.617,-0.5,-0.3,-1.5
N7,2.988,-0.493,0.752,1.0,-1.2,-0.5
F8,2.929,0.236,1.976,2.8,0.7,1.8
H9,-3.609,-0.543,-0.456,-0.1,-0.1,0.1
H10,-3.404,1.207,-0.602,0.0,-0.2,-0.1
H11,-2.892,0.144,-1.913,-0.1,0.1,0.2
H12,0.893,0.142,2.025,-14.0,-20.4,-125.4
H13,3.787,-0.109,0.261,0.0,0.5,0.1